## Geometry, calculated (isolated molecules, Å, at the energy minimum)

25
C10H12N2O
H -0.1178 -2.4308 -1.6654
C 2.6562 0.8741 -0.8460
H 2.0258 -0.9564 0.0955
H -0.9932 1.5921 -1.5643
H -0.0369 -1.6800 2.8241
H -0.1407 1.6769 3.7236
H 0.8133 3.1521 -2.2282
C 0.3740 0.1795 -0.6797
C -0.9441 -1.7746 -1.4191
O -0.3083 -1.6058 0.8227
H -1.6224 -0.2843 -0.0587
H -0.3640 0.1600 4.3146
H -0.7861 1.0149 1.5238
C 1.7186 -0.0631 -0.4290
N 2.3478 2.0086 -1.4795
H -2.9104 -1.1633 -1.8551
H -2.2205 -2.5013 -2.9263
C -0.5613 0.3026 2.3038
C 0.0393 1.3547 -1.3419
N -0.6642 0.8212 3.6130
C -0.2874 -0.9777 2.0410
C -2.0838 -1.8158 -2.1032
H 3.7093 0.7083 -0.6581
C -0.6954 -0.8203 -0.2913
C 1.0520 2.2286 -1.7164

Structure: C=C[C@@H](O/C=C/N)c1ccncc1

25
C10H12N2O
H -3.3503 0.6289 2.5641
H -1.5828 3.2523 -0.0473
H 3.4315 2.1126 -1.9394
H 3.5185 1.6590 0.3695
C -1.7402 -0.2296 1.4326
H 0.4344 -1.6974 0.8755
H -1.3815 -3.8590 -1.4707
H 0.0302 1.5466 -0.8272
C -2.5932 0.7981 1.8093
C 2.8241 1.1383 -0.2702
H 2.2326 0.9917 -2.1897
H -0.5670 -3.7375 0.1833
C -1.6146 2.2509 0.3624
C -0.8521 -3.2598 -0.7449
C 2.1519 0.0884 0.2021
N -2.5464 2.0290 1.2913
C -0.5598 -1.9840 -0.9819
O 1.3067 -0.6027 -0.6387
N 2.6196 1.6665 -1.5481
H 2.2602 -0.2811 1.2120
H -1.8329 -1.2064 1.8893
C -0.7741 0.0149 0.4617
H -0.8438 -1.5091 -1.9136
C -0.7123 1.2908 -0.0845
C 0.1413 -1.1013 0.0033

Structure: C=C[C@@H](O/C=C\N)c1ccncc1

20
C7H10BrNO
H -1.9596 -1.0710 -0.5012
H -1.5239 2.6621 -1.1819
N 1.3180 -0.8890 -0.8412
Br 2.5202 -0.8869 -2.2540
H 0.9694 0.6729 2.1327
C 1.6795 0.0391 0.2309
C -0.9989 1.3615 0.3800
C 0.7332 -0.1071 1.4077
H 0.8907 -1.0719 1.8926
H -1.3677 -0.1459 1.8127
H 1.6555 1.0627 -0.1515
C -0.9777 -1.1374 -0.0386
H -0.9311 -2.0910 0.4912
H -1.5054 0.8730 -1.6210
C -0.7204 -0.0038 0.9432
H 2.7005 -0.1878 0.5306
O -0.2817 -1.6688 -2.2636
C 0.0249 -1.2326 -1.1755
C -1.3600 1.6402 -0.8723
H -0.8656 2.1818 1.0790

Structure: C=C[C@@H]1CCN(Br)C(=O)C1

21
C10H6BrN3O
C -0.5038 1.0080 0.8766
C -3.1962 0.3578 0.7407
H -1.0817 2.3986 2.4015
C -1.4207 1.6471 1.7035
H 0.5427 1.2565 0.9435
C 2.2623 -0.8637 -1.9254
H 5.0645 -0.9804 -0.3516
H -3.4846 1.8108 2.2937
N 1.9418 -0.6121 0.4192
C -0.9460 0.0449 -0.0306
H 1.8370 -0.9229 -2.9175
H -2.6383 -1.0145 -0.8189
C -2.7702 1.3236 1.6470
C -0.0514 -0.6380 -1.0023
N 3.2619 -0.7269 0.5715
C 4.0005 -0.8941 -0.5187
N 3.5705 -0.9653 -1.7868
C -2.3047 -0.2775 -0.1038
C 1.4382 -0.6798 -0.8062
O -0.4936 -1.1856 -1.9946
Br -5.0284 -0.0868 0.6591

Structure: O=C(c1cccc(Br)c1)c1cncnn1

29
C9H13N4O2P
P -0.7371 1.0149 2.2362
H 2.7397 1.6523 0.9214
C -2.2390 1.2350 1.2021
N -1.1438 -0.3007 -3.0861
C -0.7784 -0.8111 2.4075
C 0.6111 1.3084 0.9558
C 0.6294 0.2851 -0.1241
O 2.2897 0.3465 2.4652
N -0.2064 0.4707 -1.1558
C 1.9582 1.4608 1.6645
C -0.2320 -0.4620 -2.1071
H -2.2737 0.5614 0.3463
H 1.9040 2.3187 2.3318
C 0.6222 -1.5885 -2.0584
N 0.5578 -3.2815 -4.0054
H 2.1318 -2.5053 -0.8548
N 1.4568 -0.7593 0.0199
C 0.6141 -2.5485 -3.1091
O -1.7688 0.9427 -3.1714
C 1.4485 -1.6725 -0.9558
H 0.3357 2.2649 0.5050
H -3.1083 1.0502 1.8333
H 2.3200 -0.4003 1.8540
H -2.2965 2.2635 0.8468
H -1.4593 1.3830 -2.3583
H -0.8741 -1.3324 1.4539
H 0.1179 -1.1497 2.9208
H -0.9755 -0.6892 -4.0005
H -1.6442 -1.0573 3.0227

Structure: CP(C)[C@@H](CO)c1ncc(C#N)c(NO)n1